Bond strengths of CC(C)(C)COC(=O)C(O)Br, calculated (gas phase, 298.15 K, some bonds left out, from a machine-learned potential, ±0.02 eV)

bond: radicals formed | bond dissociation enthalpy (eV)
- C-Br: CC(C)(C)COC(=O)[CH]O + bromine atom, [Br] | 2.444
- C-C: methyl radical, [CH3] + C[C](C)COC(=O)C(O)Br | 3.825
- C-H: CC(C)(C)COC(=O)[C](O)Br + hydrogen atom, [H] | 3.851
- C-C: tert-butyl radical, C[C](C)C + [CH2]OC(=O)C(O)Br | 3.875
- C-C: CC(C)(C)CO[C]=O + O[CH]Br | 3.884
- C-O: CC(C)(C)COC(=O)[CH]Br + hydroxyl radical, [OH] | 4.023
- C-H: CC(C)(C)[CH]OC(=O)C(O)Br + hydrogen atom, [H] | 4.322
- C-O: CC(C)(C)C[O] + O=[C]C(O)Br | 4.454
- C-H: [CH2]C(C)(C)COC(=O)C(O)Br + hydrogen atom, [H] | 4.460
- O-H: CC(C)(C)COC(=O)C([O])Br + hydrogen atom, [H] | 4.798